Electron affinities of radicals (calculated, isolated molecules, 298.15 K, from a machine-learned potential, ±2 kJ/mol):

radical	anion	electron affinity (kJ/mol)
C=CN1CCC(C[O])CC1	C=CN1CCC(C[O-])CC1	198
[CH2]C(=O)OCNc1cccc(C=O)c1	[CH2-]C(=O)OCNc1cccc(C=O)c1	217
CC(=O)OC[N]c1cccc(C=O)c1	CC(=O)OC[N-]c1cccc(C=O)c1	241
[NH]c1ccc(-n2ccc(=O)cc2)cc1	[NH-]c1ccc(-n2ccc(=O)cc2)cc1	225
C=C[C](N)C(=O)OCS	C=C[C-](N)C(=O)OCS	143
C=CC([NH])C(=O)OCS	C=CC([NH-])C(=O)OCS	151
C=CC(N)C(=O)OC[S]	C=CC(N)C(=O)OC[S-]	248